## Tautomeric equilibria (calculated, isolated molecules, 298.15 K, from a machine-learned potential, ±2 kJ/mol)

tautomer A,tautomer B,ΔH (A to B) (kJ/mol),ΔG (A to B) (kJ/mol)
Cc1c[nH]cc(C)c1=O,Cc1cncc(C)c1O,-4.2,-5.5
CC1=CN=CC(C)C1=O,Cc1cncc(C)c1O,-83.3,-81.5
CN(CC(=N)O)C(O)=CO,CN(CC(N)=O)C(=O)CO,-156.7,-158.9
CN(CC(N)=O)C(O)C=O,CN(CC(N)=O)C(=O)CO,-78.6,-78.8
CN(CC(=N)O)C(=O)CO,CN(CC(N)=O)C(=O)CO,-50.0,-52.0
CN(C=C(N)O)C(O)C=O,CN(CC(N)=O)C(=O)CO,-159.6,-161.3
O=Cc1cccc(S(=O)(=O)NC=CO)c1,O=CCNS(=O)(=O)c1cccc(C=O)c1,-38.6,-37.4
C=CCN=C(O)c1cccc(S)c1,C=CCNC(=O)c1cccc(S)c1,-54.6,-57.2
C=CCN=C(O)C1=CC=CC(=S)C1,C=CCNC(=O)c1cccc(S)c1,-151.7,-153.4
C=CCNC(=O)C1=CC=CC(=S)C1,C=CCNC(=O)c1cccc(S)c1,-103.0,-102.2
N=C(O)CNC(=O)OCCN,NCCOC(=O)NCC(N)=O,-44.3,-47.8
NCCOC(=O)NC=C(N)O,NCCOC(=O)NCC(N)=O,-85.0,-86.2
N=C(O)CN=C(O)OCCN,NCCOC(=O)NCC(N)=O,-125.5,-124.7
NCCOC(O)=NC=C(N)O,NCCOC(=O)NCC(N)=O,-157.6,-155.9
CC(O)=CC#CCC(C)(C)C,CC(=O)CC#CCC(C)(C)C,-10.9,-13.4
C=C(O)CC#CCC(C)(C)C,CC(=O)CC#CCC(C)(C)C,-47.1,-49.8